Calculated proton affinities of C[Si](C)(C)C(O)CB(O)O (isolated molecules, 298.15 K, from a machine-learned potential, ±2 kJ/mol)

| ion formed | atom | proton affinity (kJ/mol) |
| --- | --- | --- |
| C[Si](C)(C)C([OH2+])CB(O)O | O | 868.9 |